Conformers of COC[C@](O)(C#N)SC, computed (isolated molecules, atoms numbered as in the SMILES, hydrogens last, ±0.1 kcal/mol)

{"conformer": "1", "shape": "C1-O2-C3-C4 176°; O2-C3-C4-O5 -56°; C3-C4-O5-H15 51°; C3-C4-S8-C9 174°; hydrogen bond O5-H···O2 2.23 Å", "relative_energy_kcal_per_mol": 0.00}
{"conformer": "2", "shape": "C1-O2-C3-C4 -177°; O2-C3-C4-O5 52°; C3-C4-O5-H15 -44°; C3-C4-S8-C9 175°; hydrogen bond O5-H···O2 2.15 Å", "relative_energy_kcal_per_mol": 0.25}
{"conformer": "3", "shape": "C1-O2-C3-C4 -107°; O2-C3-C4-O5 -48°; C3-C4-O5-H15 43°; C3-C4-S8-C9 179°; hydrogen bond O5-H···O2 2.14 Å", "relative_energy_kcal_per_mol": 0.61}
{"conformer": "4", "shape": "C1-O2-C3-C4 100°; O2-C3-C4-O5 47°; C3-C4-O5-H15 -38°; C3-C4-S8-C9 177°; hydrogen bond O5-H···O2 2.13 Å", "relative_energy_kcal_per_mol": 0.69}
{"conformer": "5", "shape": "C1-O2-C3-C4 179°; O2-C3-C4-O5 51°; C3-C4-O5-H15 -40°; C3-C4-S8-C9 -70°; hydrogen bond O5-H···O2 2.11 Å", "relative_energy_kcal_per_mol": 1.98}